A distorted molecule, calculated positions (Å) and forces (eV/Å, ±0.009). Atoms in the order of the SMILES, hydrogens last

NC(=O)/C=C/C=C\C=C\Cc1ccccc1:

Energy above the relaxed shape: 0.605 eV

31
positions, forces
N -1.205 0.251 5.390 2.419 -3.236 1.497
C -0.867 0.062 4.097 -0.527 1.514 -1.580
O -0.075 -0.756 3.667 -0.245 -0.056 0.634
C -1.534 1.089 3.190 0.573 -0.728 -0.823
C -1.269 1.046 1.851 -0.603 1.030 0.988
C -1.828 2.000 0.908 -0.707 0.172 1.473
C -1.581 2.044 -0.401 -0.163 0.604 -0.911
C -0.702 1.155 -1.112 -0.256 0.538 -1.705
C -0.523 1.291 -2.458 0.375 -0.491 0.968
C 0.370 0.391 -3.282 2.267 2.125 0.564
C 1.082 -0.686 -2.502 1.052 1.996 0.116
C 2.277 -0.444 -1.789 -1.161 1.490 -1.347
C 2.836 -1.442 -1.061 2.151 0.784 1.234
C 2.271 -2.674 -0.992 -0.899 -2.654 0.766
C 1.055 -2.936 -1.653 1.529 -0.784 0.734
C 0.531 -1.908 -2.403 -2.852 -2.121 -0.959
H -0.832 -0.488 6.050 -0.826 1.554 -1.095
H -1.933 0.822 5.685 -1.203 0.937 0.300
H -2.194 1.849 3.617 0.158 -0.282 -0.151
H -0.568 0.335 1.483 0.334 -0.621 0.014
H -2.537 2.721 1.335 0.314 -0.233 -0.215
H -2.081 2.826 -0.999 0.313 -0.481 0.330
H -0.220 0.359 -0.582 0.234 -0.289 0.115
H -1.000 2.107 -3.003 -0.029 -0.169 0.226
H -0.192 -0.001 -4.074 -0.808 -0.802 -1.189
H 1.162 1.084 -3.789 -1.196 -1.114 0.775
H 2.708 0.558 -1.844 0.013 -0.363 0.111
H 3.760 -1.230 -0.493 -0.580 -0.218 -0.412
H 2.741 -3.470 -0.362 -0.473 0.823 -0.718
H 0.634 -3.955 -1.596 0.022 0.880 -0.130
H -0.425 -2.101 -2.943 0.771 0.198 0.399

Bond to hydrogen, length, relaxed length, force on H away from its neighbour:
N1–H17 1.059 1.003 -2.058
N1–H18 0.971 1.002 1.544
C4–H19 1.093 1.084 -0.350
C5–H20 1.064 1.083 0.630
C6–H21 1.098 1.083 -0.440
C7–H22 1.104 1.085 -0.661
C8–H23 1.071 1.082 0.377
C9–H24 1.091 1.088 -0.227
C10–H25 1.047 1.093 1.633
C10–H26 1.168 1.094 -1.808
C12–H27 1.092 1.084 -0.333
C13–H28 1.105 1.081 -0.739
C14–H29 1.119 1.081 -1.189
C15–H30 1.104 1.081 -0.827
C16–H31 1.115 1.083 -0.889